## Electron affinities of radicals (calculated, isolated molecules, 298.15 K, machine-learned potential, ±0.5 kcal/mol)

radical	anion	electron affinity (kcal/mol)
[NH]C(C(N)=O)C(=O)OCO	[NH-]C(C(N)=O)C(=O)OCO	46.2
N[C](C(N)=O)C(=O)OCO	NC(=O)[C-](N)C(=O)OCO	48.8
[NH]c1ncccc1-c1ccc(F)cc1	[NH-]c1ncccc1-c1ccc(F)cc1	53.4
[NH]c1nc(=O)[nH]cc1CO	[NH-]c1nc(=O)[nH]cc1CO	73.9
NC1=NC(=O)[N]C=C1CO	Nc1nc(=O)[n-]cc1CO	74.3
[NH]C(=O)C(N)C(=O)OCO	[NH-]C(=O)C(N)C(=O)OCO	78.7